# Conformers, calculated (gas phase, atoms numbered as in the SMILES, hydrogens last, ±0.4 kJ/mol)

## O=C(Nc1nccc(Cl)n1)[C@H]1CCC[C@@H]2CCN[C@@H]2C1

| conformer | shape | energy above the lowest (kJ/mol) |
| --- | --- | --- |
| 1 | O1-C2-N3-C4 176°; C2-N3-C4-N5 -169°; O1-C2-C11-C12 -28° | 0.00 |
| 2 | O1-C2-N3-C4 -176°; C2-N3-C4-N5 -5°; O1-C2-C11-C12 -101° | 2.74 |
| 3 | O1-C2-N3-C4 172°; C2-N3-C4-N5 10°; O1-C2-C11-C12 -23° | 3.36 |
| 4 | O1-C2-N3-C4 -176°; C2-N3-C4-N5 -6°; O1-C2-C11-C12 -99° | 5.28 |
| 5 | O1-C2-N3-C4 -180°; C2-N3-C4-N5 -2°; O1-C2-C11-C12 -27°; hydrogen bond N18-H···N5 2.16 Å | 5.89 |

## O=C(Nc1cccnn1)N[C@]1(CCO)CCN[C@@H](O)C1

| conformer | shape | energy above the lowest (kJ/mol) |
| --- | --- | --- |
| 1 | O1-C2-N3-C4 -2°; C2-N3-C4-C5 8°; O1-C2-N10-C11 -9°; C2-N10-C11-C12 179°; N10-C11-C12-C13 69°; N10 on C11 equatorial; C12 on C11 axial; O19 on C18 axial; hydrogen bond N10-H···O14 1.96 Å | 0.00 |
| 2 | O1-C2-N3-C4 2°; C2-N3-C4-C5 -1°; O1-C2-N10-C11 -12°; C2-N10-C11-C12 65°; N10-C11-C12-C13 61°; N10 on C11 equatorial; C12 on C11 axial; O19 on C18 axial; hydrogen bond O19-H···O14 1.90 Å | 2.04 |
| 3 | O1-C2-N3-C4 179°; C2-N3-C4-C5 -176°; O1-C2-N10-C11 3°; C2-N10-C11-C12 -54°; N10-C11-C12-C13 -46°; N10 on C11 axial; C12 on C11 equatorial; O19 on C18 equatorial; hydrogen bond N10-H···N9 1.88 Å; hydrogen bond O14-H···O1 2.11 Å | 4.56 |
| 4 | O1-C2-N3-C4 -178°; C2-N3-C4-C5 -179°; O1-C2-N10-C11 0°; C2-N10-C11-C12 -178°; N10-C11-C12-C13 -63°; N10 on C11 equatorial; C12 on C11 axial; O19 on C18 axial; hydrogen bond N10-H···N9 1.89 Å | 13.32 |
| 5 | O1-C2-N3-C4 -2°; C2-N3-C4-C5 1°; O1-C2-N10-C11 -5°; C2-N10-C11-C12 -59°; N10-C11-C12-C13 -57°; N10 on C11 equatorial; C12 on C11 axial; O19 on C18 axial | 16.67 |